Heats of reaction (calculated, isolated molecules, 298.15 K, ±0.6 kcal/mol)

| reaction | heat of reaction (kcal/mol) |
| --- | --- |
| CP(C)C1CCC(Cl)C1F + Cl (hydrogen chloride) → CP(C)C1CCCC1F + ClCl (chlorine) | 29.5 |